## Conformers, calculated (gas phase, atoms numbered as in the SMILES, hydrogens last, ±0.1 kcal/mol)

### C[Si](C)(C)CBCl

| conformer | shape | relative energy (kcal/mol) |
| --- | --- | --- |
| 1 | C1-Si2-C5-B6 -53°; Si2-C5-B6-Cl7 -90° | 0.00 |
| 2 | C1-Si2-C5-B6 -61°; Si2-C5-B6-Cl7 0° | 4.57 |
| 3 | C1-Si2-C5-B6 180°; Si2-C5-B6-Cl7 -179° | 4.85 |

19
C[Si](C)(C)CBCl conformer 1, 0.00 kcal/mol
C -0.1432 0.8860 -1.6599
Si 0.1002 -0.2852 -0.2266
C 1.8485 -0.1687 0.4094
C -0.2682 -2.0324 -0.7685
C -1.1200 0.1530 1.1620
B -1.0004 1.6328 1.5267
Cl 0.1179 2.1651 2.7779
H 0.0700 1.9170 -1.3738
H 0.5177 0.6274 -2.4888
H -1.1696 0.8495 -2.0282
H 2.1116 0.8549 0.6770
H 2.5518 -0.5093 -0.3523
H 1.9896 -0.7884 1.2959
H -1.2832 -2.1155 -1.1596
H -0.1707 -2.7332 0.0616
H 0.4197 -2.3475 -1.5546
H -2.1060 -0.0844 0.7550
H -0.8841 -0.5208 1.9879
H -1.5815 2.4996 0.9587

19
C[Si](C)(C)CBCl conformer 2, 4.57 kcal/mol
C -0.5930 -1.6390 -0.8309
Si -0.2180 -0.1783 0.2705
C 1.2451 -0.5438 1.3719
C -1.7106 0.1757 1.3397
C 0.1160 1.3521 -0.7668
B 1.2823 1.4371 -1.7864
Cl 2.4037 0.1160 -2.0777
H 0.2673 -1.9148 -1.4400
H -1.4251 -1.4194 -1.5019
H -0.8740 -2.5064 -0.2314
H 2.1301 -0.7992 0.7898
H 1.0253 -1.3812 2.0361
H 1.4894 0.3167 1.9970
H -1.5344 1.0320 1.9926
H -1.9502 -0.6800 1.9728
H -2.5902 0.3960 0.7327
H 0.2377 2.2184 -0.1007
H -0.7929 1.6088 -1.3303
H 1.4917 2.4094 -2.4374

19
C[Si](C)(C)CBCl conformer 3, 4.85 kcal/mol
C 1.2398 1.5610 -0.9650
Si 0.1238 0.4003 -0.0189
C -1.6491 0.9729 -0.1599
C 0.6350 0.3608 1.7777
C 0.2597 -1.3282 -0.7331
B -0.6042 -2.4238 -0.0474
Cl -0.5467 -4.0861 -0.6094
H 2.2824 1.2456 -0.9024
H 0.9660 1.5983 -2.0205
H 1.1752 2.5757 -0.5691
H -1.7743 1.9734 0.2565
H -2.3220 0.3036 0.3785
H -1.9724 1.0041 -1.2016
H -0.0046 -0.3071 2.3570
H 1.6645 0.0153 1.8869
H 0.5698 1.3533 2.2256
H 1.3038 -1.6659 -0.7248
H -0.0050 -1.3159 -1.7984
H -1.3416 -2.2372 0.8680

### CC(C)CC(=O)/C=C(/O)CF

| conformer | shape | relative energy (kcal/mol) |
| --- | --- | --- |
| 1 | C1-C2-C4-C5 -69°; C2-C4-C5-O6 -14°; C4-C5-C7-C8 178°; C7-C8-O9-H22 -180°; C7-C8-C10-F11 180° | 0.00 |
| 2 | C1-C2-C4-C5 -60°; C2-C4-C5-O6 109°; C4-C5-C7-C8 177°; C7-C8-O9-H22 179°; C7-C8-C10-F11 -178° | 0.28 |
| 3 | C1-C2-C4-C5 65°; C2-C4-C5-O6 52°; C4-C5-C7-C8 -179°; C7-C8-O9-H22 -180°; C7-C8-C10-F11 179° | 0.42 |
| 4 | C1-C2-C4-C5 60°; C2-C4-C5-O6 84°; C4-C5-C7-C8 179°; C7-C8-O9-H22 -180°; C7-C8-C10-F11 179° | 1.41 |